## Computed electron affinities of radicals (gas phase, 298.15 K, machine-learned potential, ±0.02 eV)

| radical | anion | electron affinity (eV) |
| --- | --- | --- |
| [CH2]C(=O)C[SiH2]OCC(=O)O | [CH2-]C(=O)C[SiH2]OCC(=O)O | 3.002 |
| CC(=O)[CH][SiH2]OCC(=O)O | CC(=O)[CH-][SiH2]OCC(=O)O | 2.926 |
| CC(=O)[CH][SiH2]OCc1ccc([N+](=O)[O-])cc1 | CC(=O)[CH-][SiH2]OCc1ccc([N+](=O)[O-])cc1 | 2.901 |
| [CH2]C(=O)OCO[SiH2]C1CCC1 | [CH2-]C(=O)OCO[SiH2]C1CCC1 | 2.168 |
| [CH2]C(=O)OCO[SiH2]c1ccc(C)cc1 | [CH2-]C(=O)OCO[SiH2]c1ccc(C)cc1 | 2.172 |
| [CH2]C(=O)OCO[SiH3] | [CH2-]C(=O)OCO[SiH3] | 2.113 |